# Effects of one substituent (calculated, isolated molecules, 298.15 K, ±2 kJ/mol)

## Bond dissociation enthalpy

substituent	molecule	product	bond dissociation enthalpy (kJ/mol)
4-methoxyphenyl	COc1ccc(CC(=O)N(C)CC2CCC2)cc1	COc1ccc(CC(=O)[N]CC2CCC2)cc1 + [CH3]	365.1
H	CC(=O)N(C)CC1CCC1	CC(=O)[N]CC1CCC1 + [CH3]	368.2
propynyl	CC#CCC(=O)N(C)CC1CCC1	CC#CCC(=O)[N]CC1CCC1 + [CH3]	369.6
2-thienyl	CN(CC1CCC1)C(=O)Cc1cccs1	[CH3] + O=C(Cc1cccs1)[N]CC1CCC1	370.2
chloromethyl	CN(CC1CCC1)C(=O)CCCl	[CH3] + O=C(CCCl)[N]CC1CCC1	370.6
nitro	CN(CC1CCC1)C(=O)C[N+](=O)[O-]	[CH3] + O=C(C[N+](=O)[O-])[N]CC1CCC1	372.0
acetamido	CC(=O)NCC(=O)N(C)CC1CCC1	CC(=O)NCC(=O)[N]CC1CCC1 + [CH3]	376.8
methylsulfonyl	CN(CC1CCC1)C(=O)CS(C)(=O)=O	[CH3] + CS(=O)(=O)CC(=O)[N]CC1CCC1	381.0

substituent	molecule	product	bond dissociation enthalpy (kJ/mol)
trimethylsilyl	C[Si](C)(C)CC(=O)NCC1CO1	C[Si](C)(C)C[C]=O + [NH]CC1CO1	406.3
H	CC(=O)NCC1CO1	C[C]=O + [NH]CC1CO1	407.4
chloromethyl	O=C(CCCl)NCC1CO1	O=[C]CCCl + [NH]CC1CO1	412.0
methoxymethyl	COCCC(=O)NCC1CO1	COCC[C]=O + [NH]CC1CO1	415.0
4-methylphenyl	Cc1ccc(CC(=O)NCC2CO2)cc1	Cc1ccc(C[C]=O)cc1 + [NH]CC1CO1	415.6
4-methoxyphenyl	COc1ccc(CC(=O)NCC2CO2)cc1	COc1ccc(C[C]=O)cc1 + [NH]CC1CO1	415.8
methylthio	CSCC(=O)NCC1CO1	CSC[C]=O + [NH]CC1CO1	416.6

## Hydrogenation of the C=C bond with [H][H]

substituent	molecule	product	reaction enthalpy (kJ/mol)
methoxy	C=CC(OC)OC=N	CCC(OC)OC=N	-140.1
2-furyl	C=CC(OC=N)c1ccco1	CCC(OC=N)c1ccco1	-137.7
dihydroxyboryl	C=CC(OC=N)B(O)O	CCC(OC=N)B(O)O	-137.0
bromo	C=CC(Br)OC=N	CCC(Br)OC=N	-135.8
chloromethyl	C=CC(CCl)OC=N	CCC(CCl)OC=N	-135.2
4-nitrophenyl	C=CC(OC=N)c1ccc([N+](=O)[O-])cc1	CCC(OC=N)c1ccc([N+](=O)[O-])cc1	-134.9
vinyl	C=CC(C=C)OC=N	C=CC(CC)OC=N	-133.7
methyl	C=CC(C)OC=N	CCC(C)OC=N	-133.6
hydroxymethyl	C=CC(CO)OC=N	CCC(CO)OC=N	-133.4
H	C=CCOC=N	CCCOC=N	-132.5
dimethylphosphino	C=CC(OC=N)P(C)C	CCC(OC=N)P(C)C	-126.7
trimethylsilyl	C=CC(OC=N)[Si](C)(C)C	CCC(OC=N)[Si](C)(C)C	-125.3